**Calculated conformers (isolated molecules, atoms numbered as in the SMILES, hydrogens last, from a machine-learned potential, ±0.1 kcal/mol)**

Cc1ccc([C@H](Cl)C[C@H]2CO2)cc1:

{"conformer": "1", "shape": "C4-C5-C6-Cl7 53°; C5-C6-C8-C9 -60°; C6-C8-C9-C10 -137°", "delta_e_kcal_per_mol": 0.00}
{"conformer": "2", "shape": "C4-C5-C6-Cl7 -128°; C5-C6-C8-C9 -63°; C6-C8-C9-C10 93°", "delta_e_kcal_per_mol": 0.80}
{"conformer": "3", "shape": "C4-C5-C6-Cl7 -119°; C5-C6-C8-C9 -174°; C6-C8-C9-C10 91°", "delta_e_kcal_per_mol": 1.14}
{"conformer": "4", "shape": "C4-C5-C6-Cl7 -145°; C5-C6-C8-C9 59°; C6-C8-C9-C10 96°", "delta_e_kcal_per_mol": 1.64}
{"conformer": "5", "shape": "C4-C5-C6-Cl7 -133°; C5-C6-C8-C9 63°; C6-C8-C9-C10 -155°", "delta_e_kcal_per_mol": 2.09}

Cc1ccc([C@H](Cl)C[C@@H]2CO2)cc1:

{"conformer": "1", "shape": "C4-C5-C6-Cl7 52°; C5-C6-C8-C9 -173°; C6-C8-C9-C10 137°", "delta_e_kcal_per_mol": 0.00}
{"conformer": "2", "shape": "C4-C5-C6-Cl7 61°; C5-C6-C8-C9 -176°; C6-C8-C9-C10 -101°", "delta_e_kcal_per_mol": 0.82}
{"conformer": "3", "shape": "C4-C5-C6-Cl7 -120°; C5-C6-C8-C9 -59°; C6-C8-C9-C10 -90°", "delta_e_kcal_per_mol": 0.87}
{"conformer": "4", "shape": "C4-C5-C6-Cl7 39°; C5-C6-C8-C9 60°; C6-C8-C9-C10 -93°", "delta_e_kcal_per_mol": 1.01}
{"conformer": "5", "shape": "C4-C5-C6-Cl7 -124°; C5-C6-C8-C9 -62°; C6-C8-C9-C10 154°", "delta_e_kcal_per_mol": 1.57}

Cc1ccc([C@H](Cl)CCc2ccccc2)cc1:

{"conformer": "1", "shape": "C4-C5-C6-Cl7 59°; C5-C6-C8-C9 -173°; C6-C8-C9-C10 59°; C8-C9-C10-C11 -101°", "delta_e_kcal_per_mol": 0.00}
{"conformer": "2", "shape": "C4-C5-C6-Cl7 -115°; C5-C6-C8-C9 -60°; C6-C8-C9-C10 -59°; C8-C9-C10-C11 -64°", "delta_e_kcal_per_mol": 0.02}
{"conformer": "3", "shape": "C4-C5-C6-Cl7 -112°; C5-C6-C8-C9 -59°; C6-C8-C9-C10 -59°; C8-C9-C10-C11 -64°", "delta_e_kcal_per_mol": 0.03}
{"conformer": "4", "shape": "C4-C5-C6-Cl7 -119°; C5-C6-C8-C9 -61°; C6-C8-C9-C10 -179°; C8-C9-C10-C11 -89°", "delta_e_kcal_per_mol": 0.97}
{"conformer": "5", "shape": "C4-C5-C6-Cl7 -118°; C5-C6-C8-C9 -174°; C6-C8-C9-C10 -180°; C8-C9-C10-C11 -87°", "delta_e_kcal_per_mol": 1.20}